## Electron affinities of radicals (calculated, isolated molecules, 298.15 K, machine-learned potential, ±0.6 kcal/mol)

radical: anion | electron affinity (kcal/mol)
[CH2]C(=O)Oc1cc(N(C)C)ccc1C1CC1: [CH2-]C(=O)Oc1cc(N(C)C)ccc1C1CC1 | 49.0
[CH2]C(=O)Oc1cc(N)ccc1C(C)C: [CH2-]C(=O)Oc1cc(N)ccc1C(C)C | 50.1
CC(=O)Oc1cc([NH])ccc1C(C)C: CC(=O)Oc1cc([NH-])ccc1C(C)C | 43.1
[CH2]C(=O)Oc1cc(S(C)(=O)=O)ccc1C1CC1: [CH2-]C(=O)Oc1cc(S(C)(=O)=O)ccc1C1CC1 | 59.7
[CH2]S(=O)(=O)c1ccc(C2CC2)c(OC(C)=O)c1: [CH2-]S(=O)(=O)c1ccc(C2CC2)c(OC(C)=O)c1 | 56.1
[CH2]C(=O)Oc1cc(S)ccc1C#N: [CH2-]C(=O)Oc1cc(S)ccc1C#N | 60.9
CC(=O)Oc1cc([S])ccc1C#N: CC(=O)Oc1cc([S-])ccc1C#N | 72.4